## Computed geometry (gas phase, Å, at the energy minimum)

30
C10H19Br
Br -3.4352 -0.2724 -1.9943
H 2.9738 -1.3776 -0.2227
H 1.8987 1.8003 -1.9368
H -2.3096 1.5870 -0.8493
C 2.0965 0.7437 -1.7470
H -2.1570 0.8012 1.4458
H 2.2827 0.8858 1.6923
H -0.5827 0.2672 -2.0090
H 2.4171 2.2128 0.5337
H 0.0029 0.4678 0.9854
C -0.8043 0.0463 -0.9654
H 3.6050 0.9062 0.5223
C -1.8666 -1.6980 2.1306
H 1.5646 0.1575 -2.4959
H -0.7659 -1.0370 -0.8472
H 1.5994 -1.4399 0.8855
H -3.1074 -1.9615 0.4675
H 3.1640 0.5712 -1.8905
H -1.7994 -2.7527 2.3556
C 1.9154 -1.1371 -0.1145
C 1.6867 0.3581 -0.3274
H -1.3335 -1.0160 2.7814
C -2.2157 0.5186 -0.6666
H -3.7653 0.4996 0.8044
C -2.5850 -1.2534 1.1005
C 2.5484 1.1374 0.6642
C -2.7207 0.1916 0.7358
C 0.2186 0.7213 -0.0559
H 0.1104 1.8081 -0.1437
H 1.3638 -1.7360 -0.8388
SMILES: C=CC[C@H](Br)CCC(C)(C)C

23
C8H13BrO
C 2.0719 -1.3992 -2.4673
H -1.7097 0.3993 1.5009
C -0.3848 -1.0913 -2.1480
H 0.1375 1.4490 4.5524
C -0.9932 -0.1364 -1.1272
H -1.4614 0.8157 3.9060
H 0.8096 0.5885 -0.2306
H -1.9719 -0.5020 -0.8237
H 0.1648 -0.8828 0.4749
H 1.0405 1.5633 2.2228
C -0.7869 0.8964 1.1929
C 0.9650 -0.6807 -2.6481
C 0.1113 1.0254 2.3852
H -1.0781 -1.1904 -2.9851
C -0.1147 0.1005 0.0834
H -0.3089 -2.0702 -1.6660
Br -1.4097 1.5769 -2.0045
H 3.0260 -1.0698 -2.8520
H 2.0494 -2.3402 -1.9326
C -0.3993 0.9586 3.7510
O 0.2775 -0.1612 3.1699
H -1.0517 1.8919 0.8317
H 1.0170 0.2587 -3.1859
SMILES: C=CC[C@H](Br)CC[C@H]1CO1

23
C8H13BrO
C 1.1660 1.2321 0.0823
C 1.4958 -0.2421 -0.1190
H 0.8249 -2.0490 -1.0403
H -1.3285 -0.0454 -0.1832
H 1.5982 1.9424 -1.9606
H -1.5879 -1.6384 -0.8763
O -0.4831 -0.7894 2.1913
H -2.0972 -1.9462 2.9491
C -0.8896 -1.6575 1.1225
C -1.8363 -1.2553 2.1586
H -0.4596 -2.6522 1.1965
H -0.4831 3.1446 -2.3181
H -2.5722 -0.4952 1.9272
H 1.6825 -0.7042 0.8462
C -0.2967 2.6201 -1.3922
C -0.9127 -1.0520 -0.2490
C 0.8424 1.9614 -1.1834
H 0.3771 -0.5925 -1.9096
H -1.0682 2.6620 -0.6334
C 0.4645 -1.0271 -0.9132
Br 3.2241 -0.4068 -1.0466
H 2.0168 1.7035 0.5771
H 0.3227 1.2872 0.7739
SMILES: C=CC[C@H](Br)CC[C@@H]1CO1

26
C9H15BrO
C -0.8588 1.9310 1.4552
H 2.7885 -4.2600 -2.5041
C -0.8011 2.8498 0.2519
O 0.0265 2.7123 -0.6227
C -0.2877 -0.2696 0.3562
C 0.1159 0.7669 1.3949
H 1.7120 -1.0265 0.0677
C 1.3501 -3.4029 -1.2268
H 1.1099 1.1476 1.1539
H -1.2706 -0.6839 0.5976
H 1.5020 -4.1397 -0.4476
C -1.8209 3.9588 0.2106
H -1.8886 1.5774 1.5653
H 1.9337 -2.7531 -3.1459
H -0.6384 -2.7827 -0.7413
H -1.6801 4.5592 -0.6823
H -0.3660 0.2185 -0.6187
H -0.6699 2.5530 2.3350
C 0.3362 -2.3365 -0.9551
H -2.8270 3.5392 0.2216
H -1.7247 4.5853 1.0978
Br 0.7984 -2.4448 1.8640
C 0.6999 -1.4068 0.1933
H 0.2237 -1.7126 -1.8461
C 2.0623 -3.4755 -2.3500
H 0.1746 0.2956 2.3756
SMILES: C=CC[C@H](Br)CCCC(C)=O

22
C7H13BrO
H -2.2952 -2.2324 -0.5371
H -0.5758 0.0494 -1.3512
H 2.2059 3.3419 1.7510
H -0.8111 -2.3911 1.5475
H 0.5384 3.7447 1.2834
H 0.2072 -0.1684 1.5842
C 0.3348 1.7110 -0.3539
C -0.3924 -0.4630 0.7284
C -1.2429 -2.4917 -0.5382
O 1.2698 1.9027 0.6866
H 1.8394 3.7978 0.0730
C -0.4301 -1.9816 0.6104
H 0.7180 2.1416 -1.2864
C 1.4685 3.2703 0.9572
H 1.0640 -0.2432 -0.7856
C 0.1114 0.2267 -0.5235
H 0.2998 -3.5039 -1.5571
H -1.3730 -3.5817 -2.3374
H -0.6063 2.2159 -0.1096
Br -2.1878 0.2034 1.1881
H 0.6042 -2.3200 0.5012
C -0.7468 -3.2285 -1.5310
SMILES: C=CC[C@H](Br)CCOC